## Conformers (calculated, gas phase, atoms numbered as in the SMILES, hydrogens last, ±0.4 kJ/mol)

### C#CC/C=C/C=N\Cl

conformer,shape,energy above the lowest (kJ/mol)
1,C2-C3-C4-C5 0°; C4-C5-C6-N7 -180°,0.00
2,C2-C3-C4-C5 -125°; C4-C5-C6-N7 -180°,3.25
3,C2-C3-C4-C5 -1°; C4-C5-C6-N7 -28°,17.99
4,C2-C3-C4-C5 -123°; C4-C5-C6-N7 32°,22.53
5,C2-C3-C4-C5 -125°; C4-C5-C6-N7 -23°,23.01

### C#CC/C=C\C=N/Cl

conformer,shape,energy above the lowest (kJ/mol)
1,C2-C3-C4-C5 -124°; C4-C5-C6-N7 -177°,0.00
2,C2-C3-C4-C5 -134°; C4-C5-C6-N7 -61°,11.12
3,C2-C3-C4-C5 127°; C4-C5-C6-N7 -63°,13.69

### C#CC/C=C\C=N/OC(C)=O

conformer,shape,energy above the lowest (kJ/mol)
1,C2-C3-C4-C5 -123°; C4-C5-C6-N7 -178°; C6-N7-O8-C9 -179°; N7-O8-C9-C10 0°,0.00
2,C2-C3-C4-C5 124°; C4-C5-C6-N7 176°; C6-N7-O8-C9 180°; N7-O8-C9-C10 0°,0.00
3,C2-C3-C4-C5 126°; C4-C5-C6-N7 178°; C6-N7-O8-C9 177°; N7-O8-C9-C10 179°,3.21
4,C2-C3-C4-C5 127°; C4-C5-C6-N7 177°; C6-N7-O8-C9 174°; N7-O8-C9-C10 175°,3.41

### C#CC/C=C\C=N/[N+](=O)[O-]

conformer,shape,energy above the lowest (kJ/mol)
1,C2-C3-C4-C5 -123°; C4-C5-C6-N7 -180°; C6-N7-N8-O9 -92°,0.00
2,C2-C3-C4-C5 -124°; C4-C5-C6-N7 -73°; C6-N7-N8-O9 -84°,10.93

### C#CC/C=C/C=N\c1cccs1

conformer,shape,energy above the lowest (kJ/mol)
1,C2-C3-C4-C5 0°; C4-C5-C6-N7 174°; C6-N7-C8-C9 -47°,0.00
2,C2-C3-C4-C5 124°; C4-C5-C6-N7 177°; C6-N7-C8-C9 -51°,3.62
3,C2-C3-C4-C5 -125°; C4-C5-C6-N7 -174°; C6-N7-C8-C9 -163°,4.17
4,C2-C3-C4-C5 126°; C4-C5-C6-N7 -179°; C6-N7-C8-C9 95°,7.06
5,C2-C3-C4-C5 0°; C4-C5-C6-N7 -32°; C6-N7-C8-C9 -69°,18.79

### C#CC/N=C\C=C/C(C)(C)C

conformer,shape,energy above the lowest (kJ/mol)
1,C2-C3-N4-C5 74°; N4-C5-C6-C7 178°; C6-C7-C8-C9 -60°,0.00
2,C2-C3-N4-C5 -77°; N4-C5-C6-C7 -170°; C6-C7-C8-C9 -68°,0.04